Bond dissociation enthalpies of CC(=O)Oc1cccc(C(=O)NCBr)c1 (calculated, gas phase, 298.15 K, machine-learned potential, ±0.6 kcal/mol):

{"bond": "C-Br", "radicals_formed": "[CH2]NC(=O)c1cccc(OC(C)=O)c1 + [Br]", "bond_dissociation_enthalpy_kcal_per_mol": 63.9}
{"bond": "C-O", "radicals_formed": "C[C]=O + [O]c1cccc(C(=O)NCBr)c1", "bond_dissociation_enthalpy_kcal_per_mol": 77.3}
{"bond": "C-N", "radicals_formed": "CC(=O)Oc1cccc(C([NH])=O)c1 + [CH2]Br", "bond_dissociation_enthalpy_kcal_per_mol": 94.9}
{"bond": "C-C", "radicals_formed": "[CH3] + O=[C]Oc1cccc(C(=O)NCBr)c1", "bond_dissociation_enthalpy_kcal_per_mol": 95.8}
{"bond": "C-H", "radicals_formed": "CC(=O)Oc1cccc(C(=O)N[CH]Br)c1 + [H]", "bond_dissociation_enthalpy_kcal_per_mol": 96.0}
{"bond": "C-N", "radicals_formed": "CC(=O)Oc1cccc([C]=O)c1 + [NH]CBr", "bond_dissociation_enthalpy_kcal_per_mol": 96.7}
{"bond": "C-H", "radicals_formed": "[CH2]C(=O)Oc1cccc(C(=O)NCBr)c1 + [H]", "bond_dissociation_enthalpy_kcal_per_mol": 98.5}
{"bond": "C-O", "radicals_formed": "CC([O])=O + O=C(NCBr)c1c[c]ccc1", "bond_dissociation_enthalpy_kcal_per_mol": 100.7}
{"bond": "C-C", "radicals_formed": "CC(=O)Oc1c[c]ccc1 + O=[C]NCBr", "bond_dissociation_enthalpy_kcal_per_mol": 103.1}
{"bond": "N-H", "radicals_formed": "CC(=O)Oc1cccc(C(=O)[N]CBr)c1 + [H]", "bond_dissociation_enthalpy_kcal_per_mol": 107.7}
{"bond": "C-H", "radicals_formed": "CC(=O)Oc1[c]c(C(=O)NCBr)ccc1 + [H]", "bond_dissociation_enthalpy_kcal_per_mol": 110.5}
{"bond": "C-H", "radicals_formed": "CC(=O)Oc1cc[c]c(C(=O)NCBr)c1 + [H]", "bond_dissociation_enthalpy_kcal_per_mol": 111.9}
{"bond": "C-H", "radicals_formed": "CC(=O)Oc1c[c]cc(C(=O)NCBr)c1 + [H]", "bond_dissociation_enthalpy_kcal_per_mol": 113.3}
{"bond": "C-H", "radicals_formed": "CC(=O)Oc1[c]ccc(C(=O)NCBr)c1 + [H]", "bond_dissociation_enthalpy_kcal_per_mol": 114.5}